Geometry and vibrations (computed, gas phase, Å, at the energy minimum):

CC(C)(C)[C@@H](C#N)CN, C7H14N2:

Vibrational wavenumbers, cm⁻¹: 55, 104, 141, 185, 204, 235, 270, 274, 285, 323, 335, 350, 404, 419, 466, 565, 579, 778, 828, 863, 950, 957, 965, 969, 1004, 1031, 1067, 1080, 1136, 1193, 1212, 1263, 1280, 1309, 1342, 1366, 1406, 1409, 1426, 1436, 1488, 1494, 1496, 1513, 1516, 1522, 1528, 1667, 2284, 3010, 3029, 3031, 3036, 3051, 3104, 3105, 3108, 3111, 3116, 3117, 3120, 3502, 3592
Zero-point energy: 538.3 kJ/mol
Entropy at 298.15 K (vibrations below 60 cm^-1 counted as 60): 419.0 J/(mol K)
Rotational constants (GHz): 2.051, 1.316, 0.995

23
CC(C)(C)[C@@H](C#N)CN C7H14N2
C 1.546 -0.698 0.914
C 0.366 0.255 0.729
C -0.301 0.481 2.086
C 0.862 1.593 0.184
C -0.671 -0.397 -0.220
C -1.846 0.472 -0.377
N -2.753 1.169 -0.548
C -0.160 -0.764 -1.617
N -1.209 -1.464 -2.349
H 1.209 -1.683 1.242
H 2.218 -0.302 1.675
H 2.122 -0.818 -0.003
H -1.141 1.171 2.006
H -0.668 -0.459 2.501
H 0.419 0.903 2.788
H 0.034 2.281 0.014
H 1.406 1.471 -0.752
H 1.539 2.052 0.904
H -1.026 -1.321 0.244
H 0.680 -1.446 -1.505
H 0.203 0.139 -2.119
H -0.854 -1.800 -3.233
H -1.973 -0.834 -2.561

C=C(C)/C=N/OC(C)=O, C6H9NO2:

Vibrational wavenumbers, cm⁻¹: 46, 80, 104, 165, 190, 197, 259, 261, 314, 445, 480, 519, 562, 571, 649, 725, 827, 893, 932, 980, 986, 1017, 1030, 1061, 1068, 1072, 1251, 1314, 1389, 1408, 1428, 1452, 1471, 1483, 1485, 1501, 1640, 1688, 1837, 3048, 3074, 3116, 3136, 3141, 3151, 3152, 3183, 3245
Zero-point energy: 377.0 kJ/mol
Entropy at 298.15 K (vibrations below 60 cm^-1 counted as 60): 410.8 J/(mol K)
Rotational constants (GHz): 4.550, 0.731, 0.635

18
C=C(C)/C=N/OC(C)=O C6H9NO2
C 1.287 -2.767 -0.776
C 0.563 -1.642 -0.712
C -0.490 -1.283 -1.715
C 0.814 -0.721 0.389
N 0.137 0.361 0.476
O 0.561 1.077 1.613
C -0.107 2.261 1.805
C -1.170 2.632 0.817
O 0.213 2.912 2.756
H 2.040 -2.992 -0.033
H 1.140 -3.482 -1.573
H -0.572 -2.059 -2.473
H -0.252 -0.337 -2.200
H -1.456 -1.157 -1.229
H 1.575 -0.959 1.127
H -1.579 3.589 1.122
H -1.948 1.873 0.794
H -0.754 2.694 -0.185

C=C(C)/C=N\OC(C)=O, C6H9NO2:

Vibrational wavenumbers, cm⁻¹: 38, 47, 125, 133, 192, 255, 267, 321, 341, 440, 505, 555, 569, 582, 724, 734, 802, 898, 931, 946, 978, 999, 1032, 1067, 1068, 1072, 1255, 1341, 1358, 1408, 1423, 1454, 1471, 1482, 1488, 1501, 1651, 1678, 1835, 3057, 3075, 3137, 3140, 3150, 3152, 3162, 3184, 3243
Zero-point energy: 378.4 kJ/mol
Entropy at 298.15 K (vibrations below 60 cm^-1 counted as 60): 407.4 J/(mol K)
Rotational constants (GHz): 3.991, 0.872, 0.722

18
C=C(C)/C=N\OC(C)=O C6H9NO2
C -1.005 2.073 -2.078
C -0.365 1.125 -1.375
C 0.851 0.435 -1.920
C -0.937 0.826 -0.058
N -0.615 0.003 0.871
O 0.523 -0.756 0.534
C 0.894 -1.647 1.511
C 0.067 -1.706 2.759
O 1.861 -2.316 1.287
H -0.663 2.366 -3.061
H -1.881 2.571 -1.686
H 1.710 0.574 -1.268
H 0.692 -0.638 -2.003
H 1.083 0.837 -2.904
H -1.813 1.403 0.216
H 0.504 -2.460 3.403
H -0.963 -1.953 2.519
H 0.056 -0.738 3.253

CO[C@@]1(F)Cc2nnsc2[C@@H](NC[C@@H]2CCc3nc[nH]c32)C1, C14H18FN5OS:

Vibrational wavenumbers, cm⁻¹: 15, 32, 43, 53, 78, 96, 122, 138, 149, 173, 191, 215, 226, 241, 251, 282, 308, 330, 354, 383, 408, 440, 443, 491, 537, 543, 555, 565, 584, 607, 630, 661, 678, 683, 688, 710, 729, 741, 805, 815, 820, 862, 873, 898, 927, 942, 959, 968, 1000, 1020, 1035, 1050, 1054, 1067, 1077, 1093, 1123, 1131, 1136, 1144, 1173, 1183, 1185, 1202, 1224, 1226, 1248, 1256, 1266, 1276, 1285, 1292, 1303, 1311, 1322, 1338, 1346, 1359, 1385, 1392, 1398, 1404, 1410, 1472, 1473, 1478, 1489, 1491, 1504, 1511, 1514, 1514, 1522, 1528, 1544, 1640, 2968, 2988, 3041, 3042, 3044, 3048, 3050, 3068, 3072, 3095, 3111, 3121, 3130, 3132, 3159, 3258, 3515, 3672
Zero-point energy: 850.3 kJ/mol
Entropy at 298.15 K (vibrations below 60 cm^-1 counted as 60): 596.1 J/(mol K)
Rotational constants (GHz): 0.430, 0.156, 0.126

40
CO[C@@]1(F)Cc2nnsc2[C@@H](NC[C@@H]2CCc3nc[nH]c32)C1 C14H18FN5OS
C -2.397 -2.921 -1.135
O -1.252 -2.083 -1.273
C -0.976 -1.636 -2.555
F -0.631 -2.732 -3.338
C -2.142 -0.945 -3.242
C -2.346 0.398 -2.622
N -3.518 1.079 -2.771
N -3.522 2.238 -2.213
S -2.051 2.554 -1.453
C -1.385 1.060 -1.895
C -0.012 0.506 -1.576
N 0.201 0.163 -0.175
C 0.185 1.289 0.751
C 0.605 0.812 2.131
C 0.719 1.962 3.178
C 1.935 1.662 4.105
C 2.719 0.720 3.249
N 3.962 0.134 3.280
C 3.959 -0.661 2.229
N 2.776 -0.625 1.538
C 1.988 0.277 2.197
C 0.232 -0.722 -2.464
H -2.307 -3.391 -0.161
H -2.411 -3.690 -1.906
H -3.318 -2.339 -1.168
H -1.891 -0.840 -4.299
H -3.050 -1.540 -3.186
H 0.737 1.260 -1.827
H -0.480 -0.537 0.095
H -0.793 1.786 0.819
H 0.908 2.029 0.396
H -0.120 0.061 2.467
H 0.914 2.888 2.636
H -0.206 2.097 3.735
H 2.472 2.572 4.368
H 1.620 1.186 5.035
H 4.782 -1.278 1.912
H 2.549 -1.094 0.680
H 1.068 -1.291 -2.063
H 0.478 -0.406 -3.478

CO[C@@]1(F)Cc2nnsc2[C@H](NC[C@H]2CCc3nc[nH]c32)C1, C14H18FN5OS:

Vibrational wavenumbers, cm⁻¹: 17, 26, 40, 54, 78, 91, 124, 133, 150, 166, 195, 204, 215, 239, 254, 280, 288, 329, 354, 367, 415, 429, 459, 488, 528, 533, 551, 576, 586, 603, 621, 649, 672, 680, 685, 703, 708, 740, 804, 816, 818, 848, 868, 918, 926, 953, 962, 968, 1019, 1022, 1033, 1052, 1056, 1071, 1091, 1095, 1125, 1134, 1140, 1151, 1168, 1184, 1189, 1204, 1221, 1226, 1243, 1250, 1263, 1277, 1290, 1295, 1309, 1315, 1322, 1337, 1355, 1360, 1376, 1387, 1399, 1404, 1411, 1473, 1477, 1481, 1489, 1494, 1496, 1508, 1513, 1513, 1522, 1527, 1541, 1640, 2963, 2985, 3039, 3045, 3048, 3055, 3060, 3066, 3071, 3096, 3112, 3117, 3128, 3129, 3160, 3258, 3489, 3671
Zero-point energy: 849.7 kJ/mol
Entropy at 298.15 K (vibrations below 60 cm^-1 counted as 60): 599.5 J/(mol K)
Rotational constants (GHz): 0.450, 0.140, 0.113

40
CO[C@@]1(F)Cc2nnsc2[C@H](NC[C@H]2CCc3nc[nH]c32)C1 C14H18FN5OS
C 4.022 0.755 2.931
O 2.852 0.225 2.317
C 1.656 0.487 2.955
F 1.643 -0.177 4.179
C 1.397 1.958 3.243
C 1.117 2.655 1.952
N 1.233 4.010 1.836
N 0.969 4.456 0.660
S 0.564 3.203 -0.393
C 0.740 2.009 0.799
C 0.565 0.511 0.678
N -0.635 0.072 -0.022
C -0.599 0.236 -1.472
C -1.839 -0.385 -2.089
C -1.852 -0.315 -3.647
C -2.459 -1.641 -4.196
C -2.278 -2.546 -3.020
N -2.420 -3.887 -2.758
C -2.160 -3.984 -1.470
N -1.877 -2.775 -0.892
C -1.945 -1.855 -1.903
C 0.568 -0.101 2.080
H 4.115 1.825 2.745
H 4.025 0.560 4.002
H 4.858 0.240 2.470
H 2.240 2.419 3.754
H 0.539 2.024 3.913
H 1.420 0.114 0.129
H -1.441 0.559 0.356
H -0.522 1.285 -1.793
H 0.285 -0.287 -1.844
H -2.719 0.126 -1.678
H -2.381 0.565 -4.007
H -0.818 -0.238 -3.986
H -1.941 -1.977 -5.092
H -3.514 -1.523 -4.451
H -2.151 -4.900 -0.905
H -1.583 -2.601 0.052
H 0.723 -1.175 2.004
H -0.396 0.076 2.561

C#C/C=C/C(=C)[S@@](C)=O, C7H8OS:

Vibrational wavenumbers, cm⁻¹: 71, 93, 118, 141, 190, 212, 224, 295, 339, 390, 400, 442, 556, 585, 626, 632, 660, 691, 723, 860, 950, 956, 974, 976, 984, 1032, 1118, 1254, 1290, 1327, 1331, 1419, 1456, 1470, 1622, 1667, 2156, 3048, 3145, 3158, 3160, 3162, 3169, 3247, 3462
Zero-point energy: 333.7 kJ/mol
Entropy at 298.15 K (vibrations below 60 cm^-1 counted as 60): 416.7 J/(mol K)
Rotational constants (GHz): 3.063, 0.719, 0.635

17
C#C/C=C/C(=C)[S@@](C)=O C7H8OS
C 4.087 -0.391 -0.227
C 2.900 -0.394 -0.003
C 1.510 -0.387 0.292
C 0.565 -0.584 -0.647
C -0.868 -0.595 -0.406
C -1.778 -0.987 -1.304
S -1.495 -0.140 1.220
C -1.251 1.632 1.019
O -2.958 -0.357 1.195
H 5.129 -0.392 -0.431
H 1.235 -0.234 1.329
H 0.874 -0.765 -1.670
H -1.474 -1.303 -2.292
H -2.825 -1.001 -1.037
H -1.582 2.099 1.943
H -1.869 1.954 0.183
H -0.200 1.846 0.837